Calculated bonds broken and formed (gas phase, 298.15 K, bond dissociation enthalpies in kJ/mol, ±3 kJ/mol)

N#CCCC(=O)N=Cc1cccs1 + chloromethane (CCl) -> CCC#N + O=C(CCl)N=Cc1cccs1: ΔH 9.4 kJ/mol
  broken: C-C in N#CCCC(=O)N=Cc1cccs1 326.2, C-Cl in chloromethane (CCl) 349.7
  formed: C-C in CCC#N 350.1, C-Cl in O=C(CCl)N=Cc1cccs1 316.4

N#Cc1ccc(CC(=O)N=CC(=O)O)cc1 + hydrogen ([H][H]) -> Cc1ccc(C#N)cc1 + O=CN=CC(=O)O: ΔH -13.4 kJ/mol
  broken: C-C in N#Cc1ccc(CC(=O)N=CC(=O)O)cc1 199.2, H-H in hydrogen ([H][H]) 435.4
  formed: C-H in Cc1ccc(C#N)cc1 373.2, C-H in O=CN=CC(=O)O 274.8

NCC(=O)N=Cc1cccs1 + methane (C) -> CC(=O)N=Cc1cccs1 + methylamine (CN): ΔH 19.0 kJ/mol
  broken: C-C in NCC(=O)N=Cc1cccs1 246.9, C-H in methane (C) 438.0
  formed: C-C in CC(=O)N=Cc1cccs1 278.1, C-H in methylamine (CN) 387.8